**Bond strengths (calculated, gas phase, 298.15 K, ±0.5 kcal/mol)**

CC(=O)NC(O)C(O)C=O:

bond: radicals formed, bond dissociation enthalpy (kcal/mol)
C-C: CC(=O)N[CH]O + O=C[CH]O, 66.9
C-C: CC(=O)NC(O)[CH]O + [CH]=O, 81.0
C-H: CC(=O)NC(O)[C](O)C=O + [H], 81.5
C-O: CC(=O)NC(O)[CH]C=O + [OH], 90.1
C-C: [CH3] + O=[C]NC(O)C(O)C=O, 90.7
C-H: CC(=O)N[C](O)C(O)C=O + [H], 90.9
C-H: CC(=O)NC(O)C(O)[C]=O + [H], 92.2
C-O: CC(=O)N[CH]C(O)C=O + [OH], 94.3
C-N: C[C]=O + [NH]C(O)C(O)C=O, 97.2
C-N: CC([NH])=O + O=CC(O)[CH]O, 97.3
C-H: [CH2]C(=O)NC(O)C(O)C=O + [H], 98.4
O-H: CC(=O)NC([O])C(O)C=O + [H], 109.3
N-H: CC(=O)[N]C(O)C(O)C=O + [H], 112.1
O-H: CC(=O)NC(O)C([O])C=O + [H], 112.4

CC(C)(C)C(O)C(O)C=O:

C-C: CC(C)(C)[CH]O + O=C[CH]O, 67.9
C-C: CC(C)(C)C(O)[CH]O + [CH]=O, 80.2
C-H: CC(C)(C)C(O)[C](O)C=O + [H], 81.6
C-C: C[C](C)C + O=CC(O)[CH]O, 81.9
C-C: [CH3] + C[C](C)C(O)C(O)C=O, 86.1
C-O: CC(C)(C)C(O)[CH]C=O + [OH], 87.3
C-H: CC(C)(C)C(O)C(O)[C]=O + [H], 92.4
C-H: CC(C)(C)[C](O)C(O)C=O + [H], 93.3
C-O: CC(C)(C)[CH]C(O)C=O + [OH], 97.2
C-H: [CH2]C(C)(C)C(O)C(O)C=O + [H], 102.5
O-H: CC(C)(C)C(O)C([O])C=O + [H], 107.4
O-H: CC(C)(C)C([O])C(O)C=O + [H], 107.8

COC(O)C(O)C=O:

C-C: CO[CH]O + O=C[CH]O, 70.4
C-C: COC(O)[CH]O + [CH]=O, 79.8
C-H: COC(O)[C](O)C=O + [H], 82.2
C-O: [CH3] + [O]C(O)C(O)C=O, 84.8
C-O: C[O] + O=CC(O)[CH]O, 89.2
C-O: COC(O)[CH]C=O + [OH], 90.6
C-H: COC(O)C(O)[C]=O + [H], 91.1
C-H: CO[C](O)C(O)C=O + [H], 95.3
C-H: [CH2]OC(O)C(O)C=O + [H], 98.2
C-O: CO[CH]C(O)C=O + [OH], 100.0
O-H: COC([O])C(O)C=O + [H], 107.4
O-H: COC(O)C([O])C=O + [H], 109.6

COc1ccc(C(O)C(O)C=O)cc1:

C-C: COc1ccc([CH]O)cc1 + O=C[CH]O, 58.4
C-O: [CH3] + [O]c1ccc(C(O)C(O)C=O)cc1, 65.1
C-C: COc1ccc(C(O)[CH]O)cc1 + [CH]=O, 81.1
C-H: COc1ccc(C(O)[C](O)C=O)cc1 + [H], 82.2
C-H: COc1ccc([C](O)C(O)C=O)cc1 + [H], 83.3
C-O: COc1ccc([CH]C(O)C=O)cc1 + [OH], 86.7
C-O: COc1ccc(C(O)[CH]C=O)cc1 + [OH], 89.9
C-H: COc1ccc(C(O)C(O)[C]=O)cc1 + [H], 92.6
C-H: [CH2]Oc1ccc(C(O)C(O)C=O)cc1 + [H], 98.1
C-C: COc1cc[c]cc1 + O=CC(O)[CH]O, 100.1
C-O: C[O] + O=CC(O)C(O)c1cc[c]cc1, 102.0
O-H: COc1ccc(C([O])C(O)C=O)cc1 + [H], 107.7
O-H: COc1ccc(C(O)C([O])C=O)cc1 + [H], 108.1
C-H: COc1c[c]c(C(O)C(O)C=O)cc1 + [H], 112.1
C-H: COc1[c]cc(C(O)C(O)C=O)cc1 + [H], 112.7

CP(C)C(O)C(O)C=O:

C-C: CP(C)[CH]O + O=C[CH]O, 64.8
C-P: C[P]C + O=CC(O)[CH]O, 67.1
C-P: [CH3] + C[P]C(O)C(O)C=O, 75.5
C-H: CP(C)C(O)[C](O)C=O + [H], 79.0
C-C: CP(C)C(O)[CH]O + [CH]=O, 80.0
C-O: CP(C)C(O)[CH]C=O + [OH], 87.6
C-H: CP(C)[C](O)C(O)C=O + [H], 89.3
C-O: CP(C)[CH]C(O)C=O + [OH], 90.2
C-H: CP(C)C(O)C(O)[C]=O + [H], 92.2
O-H: CP(C)C([O])C(O)C=O + [H], 98.1
C-H: [CH2]P(C)C(O)C(O)C=O + [H], 98.4
O-H: CP(C)C(O)C([O])C=O + [H], 109.7

CS(=O)(=O)C(O)C(O)C=O:

C-C: CS(=O)(=O)[CH]O + O=C[CH]O, 65.9
C-S: C[S](=O)=O + O=CC(O)[CH]O, 66.5
C-S: [CH3] + O=CC(O)C(O)[S](=O)=O, 72.3
C-C: CS(=O)(=O)C(O)[CH]O + [CH]=O, 78.1
C-H: CS(=O)(=O)C(O)[C](O)C=O + [H], 81.5
C-O: CS(=O)(=O)C(O)[CH]C=O + [OH], 87.9
C-H: CS(=O)(=O)C(O)C(O)[C]=O + [H], 91.5
C-H: CS(=O)(=O)[C](O)C(O)C=O + [H], 93.4
C-O: CS(=O)(=O)[CH]C(O)C=O + [OH], 97.3
C-H: [CH2]S(=O)(=O)C(O)C(O)C=O + [H], 106.1
O-H: CS(=O)(=O)C(O)C([O])C=O + [H], 109.2
O-H: CS(=O)(=O)C([O])C(O)C=O + [H], 110.9